**Conformers (computed, isolated molecules, atoms numbered as in the SMILES, hydrogens last, machine-learned potential, ±0.4 kJ/mol)**

C=C[C@@]12Cc3nc(CO)ccc3[C@H]1CC[C@H](OC)C2

conformer: shape | ΔE (kJ/mol)
- 1: C1-C2-C3-C4 109°; N6-C7-C8-O9 1°; C7-C8-O9-H27 0°; C15-C16-O17-C18 162°; C2 on C3 axial; C4 on C3 equatorial; C12 on C13 equatorial; O17 on C16 equatorial; hydrogen bond O9-H···N6 1.97 Å | 0.00
- 2: C1-C2-C3-C4 109°; N6-C7-C8-O9 -1°; C7-C8-O9-H27 2°; C15-C16-O17-C18 71°; C2 on C3 axial; C4 on C3 equatorial; C12 on C13 equatorial; O17 on C16 equatorial; hydrogen bond O9-H···N6 1.97 Å | 0.15
- 3: C1-C2-C3-C4 -1°; N6-C7-C8-O9 3°; C7-C8-O9-H27 -4°; C15-C16-O17-C18 166°; C2 on C3 axial; C4 on C3 equatorial; C12 on C13 equatorial; O17 on C16 equatorial; hydrogen bond O9-H···N6 1.97 Å | 2.52

C=C[C@@]12N[C@@H]1CC[C@@H](OC)CS2

- 1: C1-C2-C3-N4 4°; C7-C8-O9-C10 -153° | 0.00
- 2: C1-C2-C3-N4 5°; C7-C8-O9-C10 -81° | 0.94
- 3: C1-C2-C3-N4 -109°; C7-C8-O9-C10 -153° | 1.24
- 4: C1-C2-C3-N4 -109°; C7-C8-O9-C10 -84° | 2.37
- 5: C1-C2-C3-N4 9°; C7-C8-O9-C10 -174° | 6.15

C=C[C@@]12N[C@H]1CC[C@@H](OC)CS2

- 1: C1-C2-C3-N4 148°; C7-C8-O9-C10 -84° | 0.00
- 2: C1-C2-C3-N4 3°; C7-C8-O9-C10 -154° | 0.70
- 3: C1-C2-C3-N4 136°; C7-C8-O9-C10 -154° | 5.27
- 4: C1-C2-C3-N4 -107°; C7-C8-O9-C10 -153° | 24.95

C=C[C@@]12N[C@H]1CC[C@H](OC)CS2

- 1: C1-C2-C3-N4 154°; C7-C8-O9-C10 153° | 0.00
- 2: C1-C2-C3-N4 155°; C7-C8-O9-C10 85° | 2.67
- 3: C1-C2-C3-N4 17°; C7-C8-O9-C10 154° | 13.84
- 4: C1-C2-C3-N4 17°; C7-C8-O9-C10 82° | 16.92
- 5: C1-C2-C3-N4 -9°; C7-C8-O9-C10 168° | 18.01

C=C[C@@]12NCNCC[C@@H]1CCC[C@@H]1CCC[C@H](S(C)(=O)=O)[C@H]12

- 1: C1-C2-C3-N4 -7°; C16-C17-S18-C19 51° | 0.00
- 2: C1-C2-C3-N4 -143°; C16-C17-S18-C19 157° | 4.38
- 3: C1-C2-C3-N4 -151°; C16-C17-S18-C19 159° | 4.77
- 4: C1-C2-C3-N4 10°; C16-C17-S18-C19 79°; hydrogen bond N4-H···O21 2.04 Å | 7.02
- 5: C1-C2-C3-N4 8°; C16-C17-S18-C19 109° | 9.05

C=C[C@@]12NCNCC[C@@H]1CCC[C@H]1CCC[C@@H](S(C)(=O)=O)[C@@H]12

- 1: C1-C2-C3-N4 -13°; C16-C17-S18-C19 -58°; hydrogen bond N4-H···O20 2.18 Å | 0.00
- 2: C1-C2-C3-N4 -11°; C16-C17-S18-C19 73°; hydrogen bond N4-H···O21 2.13 Å | 4.93
- 3: C1-C2-C3-N4 -96°; C16-C17-S18-C19 -60°; hydrogen bond N4-H···O20 2.21 Å | 5.06
- 4: C1-C2-C3-N4 -6°; C16-C17-S18-C19 -44°; hydrogen bond N4-H···O21 2.04 Å | 7.52
- 5: C1-C2-C3-N4 -144°; C16-C17-S18-C19 70°; hydrogen bond N4-H···O20 2.17 Å | 9.28